Conformers of CC(=O)NC1=C[C@H]1CN (calculated, isolated molecules, atoms numbered as in the SMILES, hydrogens last, from a machine-learned potential, ±0.1 kcal/mol)

conformer: shape | energy above the lowest (kcal/mol)
1: C1-C2-N4-C5 3°; C2-N4-C5-C6 1°; C6-C7-C8-N9 139°; C7-C8-N9-H18 -178° | 0.00
2: C1-C2-N4-C5 0°; C2-N4-C5-C6 -1°; C6-C7-C8-N9 -87°; C7-C8-N9-H18 -178° | 0.43
3: C1-C2-N4-C5 0°; C2-N4-C5-C6 -1°; C6-C7-C8-N9 151°; C7-C8-N9-H18 59° | 0.74
4: C1-C2-N4-C5 178°; C2-N4-C5-C6 -174°; C6-C7-C8-N9 156°; C7-C8-N9-H18 69°; hydrogen bond N9-H···O3 2.22 Å | 0.89
5: C1-C2-N4-C5 -1°; C2-N4-C5-C6 -179°; C6-C7-C8-N9 -84°; C7-C8-N9-H18 65° | 0.95